Isomers (computed, isolated molecules, 298.15 K)

C5H8F2 (±0.7 kJ/mol)

isomer: relative enthalpy (kJ/mol)
FC[C@H]1C[C@H]1CF: 6
FC[C@H]1C[C@@H]1CF: 0

C12H26ClN3S (±1.1 kJ/mol)

C[C@H](C(C)(C)CN)[C@]1(NN)C[C@H](Cl)CC[C@@H]1S: 17
C[C@H](C(C)(C)CN)[C@@]1(NN)C[C@H](Cl)CC[C@@H]1S: 13
C[C@H](C(C)(C)CN)[C@]1(NN)C[C@@H](Cl)CC[C@H]1S: 8
C[C@H](C(C)(C)CN)[C@]1(NN)C[C@H](Cl)CC[C@H]1S: 0

C8H11NO2S (±2 kJ/mol)

CS(=O)(=O)/C(=C/CC#N)C1CC1: 117
C=C[C@H](C=O)S/C=C\NC(C)=O: 14
CS(=O)(=O)[C@H]1C=CCC[C@H]1C#N: 0

C9H13NO2 (±0.9 kJ/mol)

CC(C)(C)COC(=O)/C=C\C#N: 6
CC(C)(C)COC(=O)/C=C/C#N: 0

C16H20N2O4S2 (±1.4 kJ/mol)

NS(=O)(=O)[C@](C=O)(CC[C@H]1CCOC1)c1cc(S)cc2c[nH]cc12: 10
NS(=O)(=O)[C@](C=O)(CC[C@@H]1CCOC1)c1cc(S)cc2c[nH]cc12: 0

C8H14ClF2N (±2 kJ/mol)

CC[C@]1(C(F)(F)Cl)CCCNC1: 27
FC(F)N[C@H]1CCC[C@H](Cl)CC1: 0

C20H23NO (±4 kJ/mol)

Cc1nccc2c1C[C@H](CCO/C=C\c1ccccc1)CC2: 144
c1ccc2c(O[C@H]3CC[C@]45CC[C@H]4CCC[C@H]35)ccnc2c1: 140
Cc1ccc(N(C(=O)C2CCC2)[C@H](C)c2ccccc2)cc1: 135
C=C[C@H]1CCC[C@H](C(=O)Nc2cccc3ccccc23)CC1: 95
C[C@H](c1ccc2c(c1)OCCC2)[C@@H]1CCc2ccccc2N1: 75
O=C(NC1C[C@H]2CCCC[C@@H]2C1)c1cccc2ccccc12: 3
O=C(N[C@]12CCCC[C@H]1CCC2)c1cccc2ccccc12: 0

C8H13NO3 (±0.9 kJ/mol)

NC(=O)[C@H]1C[C@H](CO)CCC1=O: 0
NC(=O)[C@H]1C[C@@H](CO)CCC1=O: 0